Deprotonation enthalpies of CC(C)CN, calculated (gas phase, 298.15 K, ±0.4 kcal/mol):

{"ion_formed": "CC(C)C[NH-]", "atom": "N", "deprotonation_enthalpy_kcal_per_mol": 396.3}